Computed conformers of CC(=O)C[C@H]1CC[C@H](CC#N)CC1 (gas phase, atoms numbered as in the SMILES, hydrogens last, machine-learned potential, ±0.4 kJ/mol)

| conformer | shape | relative energy (kJ/mol) |
| --- | --- | --- |
| 1 | C1-C2-C4-C5 -170°; C2-C4-C5-C6 69°; C7-C8-C9-C10 176°; C4 on C5 equatorial; C9 on C8 equatorial | 0.00 |
| 2 | C1-C2-C4-C5 -169°; C2-C4-C5-C6 70°; C7-C8-C9-C10 61°; C4 on C5 equatorial; C9 on C8 equatorial | 0.65 |
| 3 | C1-C2-C4-C5 -171°; C2-C4-C5-C6 69°; C7-C8-C9-C10 -63°; C4 on C5 equatorial; C9 on C8 equatorial | 1.55 |
| 4 | C1-C2-C4-C5 64°; C2-C4-C5-C6 57°; C7-C8-C9-C10 -62°; C4 on C5 equatorial; C9 on C8 equatorial | 3.65 |
| 5 | C1-C2-C4-C5 180°; C2-C4-C5-C6 -63°; C7-C8-C9-C10 -62°; C4 on C5 equatorial; C9 on C8 equatorial | 5.39 |